Molecules relaxed and distorted, calculated positions (Å). Atoms in the order of the SMILES, hydrogens last

CS[C@@H]1C[C@@H]1CO

30.0 kcal/mol higher:
| atom | x (Å) | y (Å) | z (Å) |
| --- | --- | --- | --- |
| C1 | -1.270 | -1.518 | -1.429 |
| S2 | -0.146 | -0.133 | -1.819 |
| C3 | -0.673 | 0.973 | -0.367 |
| C4 | 0.420 | 1.825 | 0.221 |
| C5 | 0.024 | 0.718 | 0.974 |
| C6 | 1.029 | -0.401 | 1.317 |
| O7 | 2.225 | -0.416 | 0.389 |
| H8 | -1.063 | -2.288 | -2.177 |
| H9 | -1.000 | -2.030 | -0.336 |
| H10 | -2.359 | -1.216 | -1.441 |
| H11 | -1.610 | 1.218 | -0.431 |
| H12 | 1.403 | 1.832 | -0.282 |
| H13 | 0.079 | 2.897 | 0.447 |
| H14 | -0.674 | 0.894 | 1.800 |
| H15 | 1.430 | -0.278 | 2.323 |
| H16 | 0.529 | -1.348 | 1.337 |
| H17 | 1.810 | -0.647 | -0.496 |

Relaxed:
| atom | x (Å) | y (Å) | z (Å) |
| --- | --- | --- | --- |
| C1 | -1.238 | -1.554 | -1.408 |
| S2 | -0.185 | -0.130 | -1.750 |
| C3 | -0.615 | 0.888 | -0.360 |
| C4 | 0.397 | 1.874 | 0.158 |
| C5 | 0.012 | 0.696 | 0.999 |
| C6 | 1.016 | -0.400 | 1.289 |
| O7 | 2.125 | -0.434 | 0.416 |
| H8 | -1.062 | -2.282 | -2.195 |
| H9 | -0.993 | -1.997 | -0.446 |
| H10 | -2.285 | -1.260 | -1.424 |
| H11 | -1.645 | 1.220 | -0.375 |
| H12 | 1.384 | 1.836 | -0.277 |
| H13 | 0.041 | 2.857 | 0.427 |
| H14 | -0.659 | 0.890 | 1.828 |
| H15 | 1.425 | -0.238 | 2.285 |
| H16 | 0.505 | -1.370 | 1.301 |
| H17 | 1.781 | -0.598 | -0.470 |

O=C(O)CC(=O)CC(=O)CO

5.1 kcal/mol higher:
| atom | x (Å) | y (Å) | z (Å) |
| --- | --- | --- | --- |
| O1 | 1.558 | 0.450 | 0.785 |
| C2 | 0.873 | 0.184 | 1.740 |
| O3 | 1.380 | -0.299 | 2.884 |
| C4 | -0.620 | 0.323 | 1.827 |
| C5 | -1.269 | 1.117 | 0.710 |
| O6 | -2.158 | 1.894 | 0.968 |
| C7 | -0.749 | 0.987 | -0.741 |
| C8 | -0.390 | -0.466 | -1.093 |
| O9 | -0.840 | -1.451 | -0.543 |
| C10 | 0.606 | -0.616 | -2.212 |
| O11 | 0.834 | -1.958 | -2.525 |
| H12 | 2.333 | -0.382 | 2.750 |
| H13 | -1.034 | -0.688 | 1.800 |
| H14 | -0.898 | 0.771 | 2.777 |
| H15 | -1.645 | 1.223 | -1.368 |
| H16 | 0.010 | 1.621 | -0.915 |
| H17 | 1.528 | -0.120 | -1.888 |
| H18 | 0.231 | -0.072 | -3.085 |
| H19 | 0.315 | -2.467 | -1.891 |

Relaxed:
| atom | x (Å) | y (Å) | z (Å) |
| --- | --- | --- | --- |
| O1 | 1.558 | 0.450 | 0.785 |
| C2 | 0.873 | 0.184 | 1.740 |
| O3 | 1.380 | -0.299 | 2.884 |
| C4 | -0.620 | 0.323 | 1.827 |
| C5 | -1.269 | 1.117 | 0.710 |
| O6 | -2.158 | 1.894 | 0.968 |
| C7 | -0.814 | 0.931 | -0.726 |
| C8 | -0.390 | -0.466 | -1.093 |
| O9 | -0.840 | -1.451 | -0.543 |
| C10 | 0.606 | -0.616 | -2.212 |
| O11 | 0.834 | -1.958 | -2.525 |
| H12 | 2.333 | -0.382 | 2.750 |
| H13 | -1.034 | -0.688 | 1.800 |
| H14 | -0.898 | 0.771 | 2.777 |
| H15 | -1.645 | 1.223 | -1.368 |
| H16 | 0.010 | 1.621 | -0.915 |
| H17 | 1.528 | -0.120 | -1.888 |
| H18 | 0.231 | -0.072 | -3.085 |
| H19 | 0.315 | -2.467 | -1.891 |

C=C[C@@H](N/C=C/c1ccc(F)cc1)C(N)=O

25.3 kcal/mol higher:
| atom | x (Å) | y (Å) | z (Å) |
| --- | --- | --- | --- |
| C1 | 3.663 | -0.418 | 2.973 |
| C2 | 3.362 | -0.720 | 1.712 |
| C3 | 2.109 | -0.715 | 1.001 |
| N4 | 1.964 | 0.226 | -0.009 |
| C5 | 0.738 | 0.706 | -0.467 |
| C6 | -0.468 | 0.211 | -0.148 |
| C7 | -1.734 | 0.698 | -0.708 |
| C8 | -2.856 | -0.135 | -0.676 |
| C9 | -4.076 | 0.269 | -1.206 |
| C10 | -4.166 | 1.527 | -1.768 |
| F11 | -5.341 | 1.933 | -2.281 |
| C12 | -3.086 | 2.390 | -1.808 |
| C13 | -1.876 | 1.972 | -1.271 |
| C14 | 1.510 | -2.066 | 0.799 |
| N15 | 1.852 | -2.472 | -0.447 |
| O16 | 0.942 | -2.763 | 1.614 |
| H17 | 4.674 | -0.501 | 3.340 |
| H18 | 2.901 | -0.091 | 3.667 |
| H19 | 4.131 | -1.060 | 1.028 |
| H20 | 1.281 | -0.295 | 1.928 |
| H21 | 2.676 | 0.938 | 0.032 |
| H22 | 0.833 | 1.511 | -1.184 |
| H23 | -0.547 | -0.626 | 0.535 |
| H24 | -2.771 | -1.118 | -0.234 |
| H25 | -4.943 | -0.374 | -1.185 |
| H26 | -3.203 | 3.375 | -2.237 |
| H27 | -1.042 | 2.659 | -1.272 |
| H28 | 2.114 | -1.774 | -1.120 |
| H29 | 1.499 | -3.358 | -0.761 |

Relaxed:
| atom | x (Å) | y (Å) | z (Å) |
| --- | --- | --- | --- |
| C1 | 3.663 | -0.418 | 2.973 |
| C2 | 3.362 | -0.720 | 1.712 |
| C3 | 1.971 | -0.645 | 1.155 |
| N4 | 1.964 | 0.226 | -0.009 |
| C5 | 0.738 | 0.706 | -0.467 |
| C6 | -0.468 | 0.211 | -0.148 |
| C7 | -1.734 | 0.698 | -0.708 |
| C8 | -2.856 | -0.135 | -0.676 |
| C9 | -4.076 | 0.269 | -1.206 |
| C10 | -4.166 | 1.527 | -1.768 |
| F11 | -5.341 | 1.933 | -2.281 |
| C12 | -3.086 | 2.390 | -1.808 |
| C13 | -1.876 | 1.972 | -1.271 |
| C14 | 1.510 | -2.066 | 0.799 |
| N15 | 1.852 | -2.472 | -0.447 |
| O16 | 0.942 | -2.763 | 1.614 |
| H17 | 4.674 | -0.501 | 3.340 |
| H18 | 2.901 | -0.091 | 3.667 |
| H19 | 4.131 | -1.060 | 1.028 |
| H20 | 1.281 | -0.295 | 1.928 |
| H21 | 2.676 | 0.938 | 0.032 |
| H22 | 0.833 | 1.511 | -1.184 |
| H23 | -0.547 | -0.626 | 0.535 |
| H24 | -2.771 | -1.118 | -0.234 |
| H25 | -4.943 | -0.374 | -1.185 |
| H26 | -3.203 | 3.375 | -2.237 |
| H27 | -1.042 | 2.659 | -1.272 |
| H28 | 2.114 | -1.774 | -1.120 |
| H29 | 1.499 | -3.358 | -0.761 |

FC(F)(F)c1ccc([C@@H]2CO2)[nH]1

Relaxed:
| atom | x (Å) | y (Å) | z (Å) |
| --- | --- | --- | --- |
| F1 | -2.263 | -2.247 | 1.030 |
| C2 | -0.931 | -2.431 | 1.032 |
| F3 | -0.689 | -3.682 | 0.643 |
| F4 | -0.549 | -2.330 | 2.317 |
| C5 | -0.242 | -1.457 | 0.159 |
| C6 | 0.707 | -1.652 | -0.814 |
| C7 | 1.035 | -0.372 | -1.330 |
| C8 | 0.278 | 0.551 | -0.646 |
| C9 | 0.213 | 2.019 | -0.725 |
| C10 | 0.398 | 2.854 | 0.466 |
| O11 | -0.910 | 2.604 | -0.057 |
| N12 | -0.488 | -0.116 | 0.264 |
| H13 | 1.110 | -2.604 | -1.111 |
| H14 | 1.746 | -0.152 | -2.107 |
| H15 | 0.443 | 2.449 | -1.691 |
| H16 | 0.744 | 3.873 | 0.356 |
| H17 | 0.612 | 2.369 | 1.410 |
| H18 | -1.214 | 0.323 | 0.804 |

11.6 kcal/mol higher:
| atom | x (Å) | y (Å) | z (Å) |
| --- | --- | --- | --- |
| F1 | -2.263 | -2.247 | 1.030 |
| C2 | -0.931 | -2.431 | 1.032 |
| F3 | -0.689 | -3.682 | 0.643 |
| F4 | -0.549 | -2.330 | 2.317 |
| C5 | -0.242 | -1.457 | 0.159 |
| C6 | 0.707 | -1.652 | -0.814 |
| C7 | 1.035 | -0.372 | -1.330 |
| C8 | 0.355 | 0.618 | -0.737 |
| C9 | 0.213 | 2.019 | -0.725 |
| C10 | 0.398 | 2.854 | 0.466 |
| O11 | -0.910 | 2.604 | -0.057 |
| N12 | -0.488 | -0.116 | 0.264 |
| H13 | 1.110 | -2.604 | -1.111 |
| H14 | 1.746 | -0.152 | -2.107 |
| H15 | 0.443 | 2.449 | -1.691 |
| H16 | 0.744 | 3.873 | 0.356 |
| H17 | 0.612 | 2.369 | 1.410 |
| H18 | -1.214 | 0.323 | 0.804 |

C[S@](=O)C1=C[C@@H]1[S@@](C)=O

23.6 kcal/mol higher:
| atom | x (Å) | y (Å) | z (Å) |
| --- | --- | --- | --- |
| C1 | -2.414 | 0.097 | -1.130 |
| S2 | -1.978 | -1.595 | -0.705 |
| O3 | -3.049 | -2.148 | 0.142 |
| C4 | -0.627 | -1.146 | 0.318 |
| C5 | 0.031 | -1.244 | 1.431 |
| C6 | 0.760 | -0.580 | 0.297 |
| S7 | 0.877 | 1.210 | 0.215 |
| C8 | 2.648 | 1.301 | 0.487 |
| O9 | 0.651 | 1.586 | -1.206 |
| H10 | -2.738 | 0.603 | -0.223 |
| H11 | -3.234 | 0.024 | -1.840 |
| H12 | -1.550 | 0.592 | -1.572 |
| H13 | 0.109 | -1.602 | 2.438 |
| H14 | 1.556 | -1.086 | -0.250 |
| H15 | 3.015 | 2.664 | 0.401 |
| H16 | 2.880 | 0.908 | 1.475 |
| H17 | 3.147 | 0.729 | -0.293 |

Relaxed:
| atom | x (Å) | y (Å) | z (Å) |
| --- | --- | --- | --- |
| C1 | -2.414 | 0.097 | -1.130 |
| S2 | -1.978 | -1.595 | -0.705 |
| O3 | -3.049 | -2.148 | 0.142 |
| C4 | -0.627 | -1.146 | 0.318 |
| C5 | 0.031 | -1.244 | 1.431 |
| C6 | 0.760 | -0.580 | 0.297 |
| S7 | 0.877 | 1.210 | 0.215 |
| C8 | 2.648 | 1.301 | 0.487 |
| O9 | 0.651 | 1.586 | -1.206 |
| H10 | -2.738 | 0.603 | -0.223 |
| H11 | -3.234 | 0.024 | -1.840 |
| H12 | -1.550 | 0.592 | -1.572 |
| H13 | 0.109 | -1.602 | 2.438 |
| H14 | 1.556 | -1.086 | -0.250 |
| H15 | 2.930 | 2.349 | 0.421 |
| H16 | 2.880 | 0.908 | 1.475 |
| H17 | 3.147 | 0.729 | -0.293 |

O=C(O)[C@@H](CO)c1ccc([N+](=O)[O-])cc1

42.3 kcal/mol higher:
| atom | x (Å) | y (Å) | z (Å) |
| --- | --- | --- | --- |
| O1 | 2.682 | 1.029 | -1.118 |
| C2 | 2.420 | 0.703 | 0.010 |
| O3 | 3.266 | 0.015 | 0.793 |
| C4 | 1.101 | 0.975 | 0.703 |
| C5 | 0.662 | 2.397 | 0.391 |
| O6 | 1.617 | 3.259 | 0.984 |
| C7 | 0.059 | -0.026 | 0.260 |
| C8 | -0.666 | -0.740 | 1.213 |
| C9 | -1.651 | -1.640 | 0.833 |
| C10 | -1.900 | -1.810 | -0.519 |
| N11 | -2.940 | -2.758 | -0.934 |
| O12 | -3.700 | -3.561 | 0.206 |
| O13 | -3.157 | -2.872 | -2.132 |
| C14 | -1.198 | -1.118 | -1.494 |
| C15 | -0.214 | -0.224 | -1.096 |
| H16 | 4.065 | -0.133 | 0.272 |
| H17 | 1.255 | 0.884 | 1.777 |
| H18 | -0.334 | 2.565 | 0.810 |
| H19 | 0.621 | 2.529 | -0.691 |
| H20 | 1.575 | 4.113 | 0.552 |
| H21 | -0.454 | -0.594 | 2.264 |
| H22 | -2.219 | -2.203 | 1.557 |
| H23 | -1.423 | -1.286 | -2.535 |
| H24 | 0.358 | 0.312 | -1.840 |

Relaxed:
| atom | x (Å) | y (Å) | z (Å) |
| --- | --- | --- | --- |
| O1 | 2.682 | 1.029 | -1.118 |
| C2 | 2.420 | 0.703 | 0.010 |
| O3 | 3.266 | 0.015 | 0.793 |
| C4 | 1.101 | 0.975 | 0.703 |
| C5 | 0.662 | 2.397 | 0.391 |
| O6 | 1.617 | 3.259 | 0.984 |
| C7 | 0.059 | -0.026 | 0.260 |
| C8 | -0.666 | -0.740 | 1.213 |
| C9 | -1.651 | -1.640 | 0.833 |
| C10 | -1.900 | -1.810 | -0.519 |
| N11 | -2.940 | -2.758 | -0.934 |
| O12 | -3.525 | -3.376 | -0.057 |
| O13 | -3.157 | -2.872 | -2.132 |
| C14 | -1.198 | -1.118 | -1.494 |
| C15 | -0.214 | -0.224 | -1.096 |
| H16 | 4.065 | -0.133 | 0.272 |
| H17 | 1.255 | 0.884 | 1.777 |
| H18 | -0.334 | 2.565 | 0.810 |
| H19 | 0.621 | 2.529 | -0.691 |
| H20 | 1.575 | 4.113 | 0.552 |
| H21 | -0.454 | -0.594 | 2.264 |
| H22 | -2.219 | -2.203 | 1.557 |
| H23 | -1.423 | -1.286 | -2.535 |
| H24 | 0.358 | 0.312 | -1.840 |